## Isomers (computed, gas phase, 298.15 K, from a machine-learned potential, ±0.013 eV)

### C16H28O2

isomer                                            enthalpy above the lowest of these (eV)
CO[C@@H]1CCC[C@@H]1CC[C@@H]1CO[C@@H]2CCCC[C@H]12  0.000
CO[C@@H]1CCC[C@@H]1CC[C@H]1CO[C@@H]2CCCC[C@H]12   0.021
CO[C@@H]1CCC[C@@H]1CC[C@H]1CO[C@H]2CCCC[C@H]12    0.050
CO[C@@H]1CCC[C@@H]1CC[C@@H]1CO[C@H]2CCCC[C@@H]12  0.080

### C20H32N2

isomer                                                            enthalpy above the lowest of these (eV)
C#C[C@@H]1[C@@H]2CCCC[C@@H]2[C@H]1/N=N/[C@H]1CCCC[C@@H]1C(C)(C)C  0.000
C#C[C@@H]1[C@@H]2CCCC[C@H]2[C@@H]1/N=N/[C@H]1CCCC[C@@H]1C(C)(C)C  0.147